Calculated torsional energies (gas phase, the rest relaxed at each angle, atoms numbered as in the SMILES, hydrogens last, machine-learned potential, ±0.1 kcal/mol)

COc1ccc([C@@H]2C=CC2)cc1

| C5-C6-C7-C8 angle (degrees) | relative energy (kcal/mol) |
| --- | --- |
| 0 | 0.5 |
| 30 | 0.1 |
| 60 | 0.5 |
| 90 | 1.8 |
| 120 | 1.8 |
| 150 | 1.2 |
| 180 | 0.6 |
| 210 | 0.0 |
| 240 | 0.3 |
| 270 | 1.8 |
| 300 | 2.0 |
| 330 | 1.1 |

COCc1cnc[nH]1

| O2-C3-C4-C5 angle (degrees) | relative energy (kcal/mol) |
| --- | --- |
| 0 | 2.9 |
| 30 | 3.0 |
| 60 | 2.7 |
| 90 | 1.3 |
| 120 | 0.2 |
| 150 | 0.1 |
| 180 | 0.6 |
| 210 | 0.1 |
| 240 | 0.2 |
| 270 | 1.3 |
| 300 | 2.7 |
| 330 | 3.0 |

[SiH3][N@@]1C[C@@H]1C1CCC1

| C3-C4-C5-C6 angle (degrees) | relative energy (kcal/mol) |
| --- | --- |
| 0 | 2.3 |
| 30 | 3.4 |
| 60 | 2.5 |
| 90 | 0.8 |
| 120 | 1.4 |
| 150 | 3.4 |
| 180 | 2.8 |
| 210 | 0.5 |
| 240 | 0.6 |
| 270 | 3.9 |
| 300 | 2.7 |
| 330 | 1.4 |

OC[C@@H]([SiH3])Br

| O1-C2-C3-Si4 angle (degrees) | relative energy (kcal/mol) |
| --- | --- |
| 0 | 3.1 |
| 30 | 1.5 |
| 60 | 0.0 |
| 90 | 1.7 |
| 120 | 3.9 |
| 150 | 1.8 |
| 180 | 0.8 |
| 210 | 4.0 |
| 240 | 8.1 |
| 270 | 4.8 |
| 300 | 0.8 |
| 330 | 0.9 |

C/C=C/c1ccc(Cl)cc1

| C2-C3-C4-C5 angle (degrees) | relative energy (kcal/mol) |
| --- | --- |
| 0 | 0.0 |
| 30 | 0.2 |
| 60 | 1.9 |
| 90 | 3.4 |
| 120 | 1.9 |
| 150 | 0.2 |
| 180 | 0.0 |
| 210 | 0.2 |
| 240 | 1.9 |
| 270 | 3.4 |
| 300 | 1.9 |
| 330 | 0.2 |